Distorted molecules, calculated forces (eV/Å, ±0.009) and positions (Å). Atoms in the order of the SMILES, hydrogens last

## O=[N+]([O-])c1ccc([SiH2]OCC(F)F)cc1

Energy above the relaxed shape: 0.38 eV

24
forces, positions
O 0.48 -0.57 -0.04 4.64 0.07 1.10
N -2.22 -1.04 -1.08 3.81 0.88 1.43
O 1.04 2.09 1.04 4.01 1.97 1.86
C 1.07 0.36 0.47 2.35 0.57 1.22
C 1.58 -2.34 -0.94 2.01 -0.65 0.71
C -1.61 0.56 0.33 0.70 -0.99 0.55
C 1.06 -0.61 -0.32 -0.33 -0.07 0.93
Si -0.10 -0.93 1.02 -2.11 -0.47 0.67
O -0.43 0.40 -0.86 -2.66 0.16 -0.71
C -2.06 0.49 -0.41 -1.96 0.28 -1.93
C 2.55 1.76 0.31 -2.03 -1.01 -2.71
F -0.44 -0.58 -0.21 -1.28 -1.91 -2.02
F -0.61 -0.45 0.24 -1.35 -0.77 -3.88
C -0.51 -0.23 -0.38 0.07 1.16 1.46
C -0.25 -0.77 -0.24 1.40 1.49 1.60
H -0.93 1.13 0.47 2.81 -1.39 0.41
H 0.07 0.13 -0.02 0.43 -1.96 0.16
H 0.08 0.10 -0.08 -2.27 -1.94 0.70
H 0.04 0.18 -0.04 -2.95 0.08 1.75
H 0.35 -0.49 0.40 -2.45 1.07 -2.53
H 1.17 0.05 -0.12 -0.96 0.56 -1.73
H -0.84 -0.71 -0.24 -3.01 -1.35 -2.90
H 0.05 0.22 0.19 -0.70 1.87 1.72
H 0.47 1.25 0.54 1.69 2.42 1.99

## C=C[C@H](S/C=C/c1ccc([N+](=O)[O-])cc1)[S@](C)=O

Energy above the relaxed shape: 11.49 eV

31
forces, positions
C 3.62 9.43 -10.66 -3.91 1.95 -2.95
C 11.58 -1.17 -2.21 -2.68 1.88 -3.12
C -2.58 1.80 -4.92 -1.60 0.90 -2.29
S 1.58 -1.23 2.54 -0.30 1.90 -1.80
C 2.42 6.87 1.99 0.31 0.66 -0.39
C -1.77 -5.39 -1.79 1.06 1.25 0.68
C -7.60 -2.88 -14.99 1.70 0.35 1.90
C 2.82 1.88 0.73 1.53 -1.06 1.65
C -2.02 -8.53 -8.50 2.12 -1.72 2.74
C 0.87 5.21 0.96 2.59 -1.18 3.78
N -0.63 -7.28 -2.01 3.23 -1.91 4.74
O 2.59 2.22 5.25 3.59 -1.31 5.65
O -0.21 4.73 0.17 3.31 -3.27 4.63
C 2.44 1.81 10.20 2.57 0.23 3.72
C 2.81 1.76 5.76 1.88 1.04 2.91
S 2.72 -1.31 3.41 -1.05 -0.47 -3.50
C -2.05 5.36 -2.81 -2.57 -1.37 -3.75
O -2.33 1.85 -3.02 -0.17 -1.37 -2.44
H -9.92 -7.70 10.74 -4.45 1.57 -2.42
H 0.00 -0.56 0.21 -4.38 2.72 -3.58
H -3.02 -1.00 2.40 -1.91 2.42 -3.99
H -1.12 -1.75 2.56 -2.24 0.53 -1.59
H -0.23 -3.44 -0.87 0.22 -0.25 -0.78
H 0.30 2.08 0.43 0.92 2.26 0.78
H -0.18 0.61 2.29 1.46 -1.47 0.57
H -1.22 2.66 1.13 2.43 -2.88 2.50
H -0.60 -2.29 -2.67 2.95 0.87 4.74
H -0.12 1.60 0.17 1.84 2.07 3.00
H 3.05 -2.63 1.61 -3.52 -0.46 -4.42
H -1.38 -1.13 2.60 -3.02 -1.37 -2.84
H 0.18 -1.59 -0.70 -2.45 -2.21 -4.35

## C=C/C=[O+]\[O-]

Energy above the relaxed shape: 0.29 eV

9
forces, positions
C 0.11 0.30 0.00 -0.34 -1.24 0.33
C 0.27 1.29 -0.66 -0.25 -0.28 -0.62
C -0.17 -4.37 5.35 0.24 1.10 -0.54
O -0.13 0.43 -1.14 0.69 1.61 0.59
O -0.17 -0.01 -0.64 0.73 0.90 1.73
H 0.00 0.04 -0.03 -0.74 -2.21 0.06
H -0.01 -0.03 0.00 -0.02 -1.05 1.34
H -0.07 -0.18 -0.04 -0.58 -0.51 -1.63
H 0.16 2.53 -2.84 0.26 1.73 -1.31

## CO[C@H]1NC(=O)[C@H]1P(C)C

Energy above the relaxed shape: 0.25 eV

22
forces, positions
C 0.23 -0.60 1.10 2.72 0.83 -0.63
O 0.32 0.40 -0.91 1.46 1.39 -0.29
C 1.38 0.31 -0.19 0.95 0.93 0.92
N -1.21 1.79 0.92 -0.18 1.68 1.30
C 0.08 -0.83 -0.76 -1.01 0.62 1.43
O -0.71 0.21 0.50 -2.15 0.47 1.76
C -0.04 -1.98 0.46 0.07 -0.30 0.89
P 0.69 0.73 -0.24 -0.23 -1.14 -0.74
C -1.24 -0.52 0.38 -1.50 -2.29 -0.20
C 0.38 -1.39 -0.65 -1.26 0.13 -1.56
H 0.22 0.67 0.01 2.62 -0.28 -0.74
H -0.25 0.08 -0.14 3.08 1.27 -1.55
H -0.39 -0.31 -0.53 3.45 1.06 0.18
H 0.20 -0.12 0.17 1.75 0.92 1.66
H 0.35 -0.18 -0.26 -0.31 2.61 1.69
H -0.21 0.38 -0.33 0.38 -1.09 1.61
H 0.33 0.09 0.20 -1.94 -2.79 -1.08
H -0.43 0.39 -0.18 -1.02 -3.08 0.42
H 0.85 -0.40 -0.13 -2.36 -1.80 0.32
H 0.62 0.92 -0.03 -0.69 0.98 -1.82
H -1.05 0.48 0.75 -2.11 0.38 -0.98
H -0.13 -0.12 -0.14 -1.60 -0.30 -2.50

## CC[C@H]1CC[C@@H](C2CC2)C1

Energy above the relaxed shape: 0.43 eV

28
forces, positions
C 0.78 -0.22 1.07 3.55 0.15 -0.16
C -0.62 0.33 -0.89 2.49 0.99 -0.80
C -1.15 -0.92 0.02 1.17 0.98 -0.06
C 0.03 1.83 0.18 0.08 1.83 -0.74
C -0.94 0.15 -0.89 -1.24 1.06 -0.62
C -0.37 1.29 1.44 -0.98 -0.13 0.28
C 0.44 -0.83 -1.41 -1.92 -1.26 0.15
C 0.95 -1.03 0.84 -2.19 -2.20 1.27
C -2.28 1.30 0.61 -3.22 -1.25 0.84
C 2.39 -2.55 0.07 0.46 -0.39 0.02
H -0.27 -0.03 0.02 3.30 -0.91 -0.13
H 0.33 0.13 -0.09 4.47 0.21 -0.72
H -0.18 -0.17 -0.71 3.77 0.46 0.89
H 0.11 -0.43 -0.25 2.81 2.05 -0.84
H 0.13 0.51 0.86 2.32 0.62 -1.85
H 0.15 0.07 -0.13 1.31 1.32 0.97
H -0.14 -0.20 0.73 0.33 2.06 -1.80
H 0.10 -0.91 -0.69 0.00 2.82 -0.20
H 0.55 -0.34 -0.30 -2.10 1.67 -0.27
H -0.02 0.30 0.28 -1.51 0.64 -1.61
H 0.06 -0.30 -0.10 -1.06 0.28 1.31
H -0.10 0.15 0.32 -1.90 -1.71 -0.85
H -0.07 0.63 -0.17 -2.30 -3.28 1.10
H -0.06 0.07 -0.02 -1.67 -2.00 2.20
H 0.31 -1.06 -0.65 -3.45 -0.37 1.49
H 0.64 0.31 0.11 -4.12 -1.66 0.35
H -0.81 1.19 -1.35 0.94 -1.11 0.81
H 0.05 0.69 1.09 0.54 -0.94 -0.98

## CC[SiH2]OCS

Energy above the relaxed shape: 0.43 eV

16
forces, positions
C -1.79 -0.49 -0.17 -1.22 -1.86 -0.82
C 1.57 -1.29 3.74 -1.75 -0.51 -0.37
Si -0.19 -1.04 -1.47 -0.47 0.54 0.55
O -1.87 0.15 0.18 0.80 0.71 -0.54
C 2.16 -1.00 -0.53 2.05 1.02 -0.13
S -0.18 -0.15 0.31 2.29 2.57 0.78
H 0.41 -0.53 0.04 -0.94 -2.42 0.05
H 0.71 0.27 0.58 -2.04 -2.40 -1.36
H 0.81 0.05 -0.21 -0.43 -1.76 -1.53
H 0.17 0.07 -0.44 -2.59 -0.63 0.34
H -1.63 2.38 -3.31 -2.04 -0.01 -1.18
H -0.07 0.45 0.23 -1.03 1.81 0.96
H 0.28 0.02 0.47 -0.01 -0.26 1.68
H -0.46 0.16 0.61 2.71 1.08 -1.03
H 0.01 0.62 -0.08 2.45 0.18 0.48
H 0.06 0.32 0.04 1.95 2.00 1.94